Enthalpies of isomers (calculated, isolated molecules, 298.15 K)

C6H8F2O (±0.008 eV):

isomer                    relative enthalpy (eV)
O=C1CC[C@@H](F)C[C@@H]1F  0.000
O=C1CC[C@@H](F)C[C@H]1F   0.061

C13H21N (±0.03 eV):

isomer                      relative enthalpy (eV)
CC(C)(C)c1ccc(C(C)(C)C)nc1  0.000
CCc1cccc(NCC(C)(C)C)c1      0.164
CC(C)(C)c1cccc(CCCN)c1      0.172
CC(C)CNc1cccc(C(C)C)c1      0.201
c1c[nH]c(CCCC2CCCCC2)c1     0.258
CC(C)(C)CNCCc1ccccc1        0.378
CCc1cc(C(C)C)cc(N(C)C)c1    0.534
CC(C)CCc1cccc(N(C)C)c1      0.612

C20H30N2 (±0.014 eV):

isomer                                              relative enthalpy (eV)
CCN1CC[C@@]23CCCCN[C@@H]2[C@H](Cc2ccccc2)C[C@@H]13  0.000
CCN1CC[C@@]23CCCCN[C@H]2[C@@H](Cc2ccccc2)C[C@@H]13  0.171
CCN1CC[C@@]23CCCCN[C@@H]2[C@@H](Cc2ccccc2)C[C@H]13  0.532
CCN1CC[C@@]23CCCCN[C@@H]2[C@H](Cc2ccccc2)C[C@H]13   0.651

C5H8F3NO (±0.009 eV):

isomer             relative enthalpy (eV)
NCCO/C=C/C(F)(F)F  0.000
NCCO/C=C\C(F)(F)F  0.145

C9H15N4O3P (±0.012 eV):

isomer                               relative enthalpy (eV)
CCn1nc(C(=O)OC)c([P@@](C)C/C=N\O)n1  0.000
CCn1nc(C(=O)OC)c([P@@](C)C/C=N/O)n1  0.021

C12H16N5O4P (±0.014 eV):

isomer                                       relative enthalpy (eV)
COc1oc(/C(=C\CO)P(C)C)nc1/N=C(\O)c1cn[nH]n1  0.000
COc1oc(/C(=C/CO)P(C)C)nc1/N=C(\O)c1cn[nH]n1  0.011
COc1oc(/C(=C\CO)P(C)C)nc1/N=C(/O)c1cn[nH]n1  0.242
COc1oc(/C(=C/CO)P(C)C)nc1/N=C(/O)c1cn[nH]n1  0.350

C7H14O2Si (±0.009 eV):

isomer                   relative enthalpy (eV)
CC(=O)/C=C/O[Si](C)(C)C  0.000
CC(=O)/C=C\O[Si](C)(C)C  0.048

C6H7ClN4O (±0.02 eV):

isomer                      relative enthalpy (eV)
CCC(=O)Nc1nncc(Cl)n1        0.000
N#Cn1c(Cl)c(N)c(N)c1CO      0.692
CO[C@@H]1Nc2nnncc2[C@H]1Cl  1.668
C=COCc1nnnc(N)c1Cl          1.946